**Bond dissociation enthalpies, calculated (gas phase, 298.15 K, some bonds left out, machine-learned potential, ±0.019 eV)**

CN=NCB(O)O

| bond | radicals formed | bond dissociation enthalpy (eV) |
| --- | --- | --- |
| C-N | CN=[N] + [CH2]B(O)O | 2.212 |
| C-N | [CH3] + [N]=NCB(O)O | 2.334 |
| C-H | CN=N[CH]B(O)O + [H] | 3.670 |
| C-H | [CH2]N=NCB(O)O + [H] | 3.809 |
| C-B | [CH2]N=NC + O[B]O | 4.037 |
| O-H | CN=NCB([O])O + [H] | 5.013 |
| B-O | CN=NC[B]O + [OH] | 6.486 |

NC(=S)CCCl

| bond | radicals formed | bond dissociation enthalpy (eV) |
| --- | --- | --- |
| C-C | [CH2]C(N)=S + [CH2]Cl | 3.432 |
| C-C | N[C]=S + [CH2]CCl | 3.670 |
| C-Cl | [CH2]CC(N)=S + [Cl] | 3.687 |
| C-H | NC(=S)[CH]CCl + [H] | 3.914 |
| N-H | [NH]C(=S)CCCl + [H] | 4.185 |
| C-H | NC(=S)C[CH]Cl + [H] | 4.242 |
| C-N | [NH2] + S=[C]CCCl | 4.260 |

CC(=O)CC(O)Cl

| bond | radicals formed | bond dissociation enthalpy (eV) |
| --- | --- | --- |
| C-Cl | CC(=O)C[CH]O + [Cl] | 3.609 |
| C-C | [CH2]C(C)=O + O[CH]Cl | 3.654 |
| C-C | C[C]=O + [CH2]C(O)Cl | 3.710 |
| C-C | [CH3] + O=[C]CC(O)Cl | 3.785 |
| C-H | CC(=O)[CH]C(O)Cl + [H] | 4.064 |
| C-H | CC(=O)C[C](O)Cl + [H] | 4.144 |
| C-H | [CH2]C(=O)CC(O)Cl + [H] | 4.176 |
| C-O | CC(=O)C[CH]Cl + [OH] | 4.281 |
| O-H | CC(=O)CC([O])Cl + [H] | 4.683 |

O=C(CCO)NCBr

| bond | radicals formed | bond dissociation enthalpy (eV) |
| --- | --- | --- |
| C-Br | [CH2]NC(=O)CCO + [Br] | 2.792 |
| C-C | [CH2]C(=O)NCBr + [CH2]O | 3.709 |
| C-C | O=[C]NCBr + [CH2]CO | 3.994 |
| C-H | O=C([CH]CO)NCBr + [H] | 4.163 |
| C-H | O=C(CCO)N[CH]Br + [H] | 4.170 |
| C-H | O=C(C[CH]O)NCBr + [H] | 4.177 |
| C-O | [CH2]CC(=O)NCBr + [OH] | 4.193 |
| C-N | [NH]C(=O)CCO + [CH2]Br | 4.197 |
| C-N | O=[C]CCO + [NH]CBr | 4.243 |
| O-H | [O]CCC(=O)NCBr + [H] | 4.625 |
| N-H | O=C(CCO)[N]CBr + [H] | 4.728 |

C#CC1CCC(S)C1

| bond | radicals formed | bond dissociation enthalpy (eV) |
| --- | --- | --- |
| C-S | C#CC1C[CH]CC1 + [SH] | 3.096 |
| C-H | C#C[C]1CCC(S)C1 + [H] | 3.681 |
| S-H | C#CC1CCC([S])C1 + [H] | 3.794 |
| C-H | C#CC1CC[C](S)C1 + [H] | 3.936 |
| C-H | C#CC1C[CH]C(S)C1 + [H] | 4.168 |
| C-H | C#CC1[CH]C(S)CC1 + [H] | 4.221 |
| C-H | C#CC1[CH]CC(S)C1 + [H] | 4.229 |
| C-C | [C]#C + SC1C[CH]CC1 | 5.269 |
| C-H | [C]#CC1CCC(S)C1 + [H] | 5.774 |

CCC(=O)OO[N+](=O)[O-]

| bond | radicals formed | bond dissociation enthalpy (eV) |
| --- | --- | --- |
| N-O | CCC(=O)O[O] + O=[N+][O-] | 1.233 |
| O-O | CCC([O])=O + [O][N+](=O)[O-] | 1.326 |
| C-C | [CH3] + [CH2]C(=O)OO[N+](=O)[O-] | 3.788 |
| C-H | C[CH]C(=O)OO[N+](=O)[O-] + [H] | 4.064 |
| C-H | [CH2]CC(=O)OO[N+](=O)[O-] + [H] | 4.441 |

C=C(CF)C1CO1

| bond | radicals formed | bond dissociation enthalpy (eV) |
| --- | --- | --- |
| C-H | C=C([CH]F)C1CO1 + [H] | 3.737 |
| C-H | C=C(CF)[C]1CO1 + [H] | 4.115 |
| C-F | [CH2]C(=C)C1CO1 + [F] | 4.259 |
| C-C | C=[C]C1CO1 + [CH2]F | 4.386 |
| C-H | C=C(CF)C1[CH]O1 + [H] | 4.488 |
| C-C | C=[C]CF + [CH]1CO1 | 4.640 |
| C-H | [CH]=C(CF)C1CO1 + [H] | 4.891 |